Tautomeric equilibria (calculated, gas phase, 298.15 K, ±0.3 to 0.7 kcal/mol):

tautomer A: tautomer B | ΔH (A to B) (kcal/mol) | ΔG (A to B) (kcal/mol)
- N=C(C[N+](=O)[O-])OCCF: N=C(C=[N+]([O-])O)OCCF | 8.3 | 8.1
- NC1CNc2c(ccc3nocc23)C1O: NC1CN=c2c(ccc3c2=CON3)C1O | 27.9 | 27.5
- O=[N+]([O-])CCC(Br)OC(F)(F)F: [O-][N+](O)=CCC(Br)OC(F)(F)F | 10.4 | 10.1
- COCC(=O)C=CCC(=O)O: COCC(=O)C=CC=C(O)O | 17.5 | 16.5
- COCC(=O)C=CCC(=O)O: COC=C(O)C=CCC(=O)O | 4.4 | 3.3
- COCC(=O)C=CCC(=O)O: COCC(=O)CC=CC(=O)O | -0.5 | -1.9
- COCC(=O)C=CCC(=O)O: COCC(O)=CC=CC(=O)O | 1.5 | 1.1
- CC(=O)ON1CC1: C=C(O)ON1CC1 | 23.5 | 24.1
- Oc1csc(C2CC2)n1: O=C1CSC(C2CC2)=N1 | -2.6 | -2.9
- CSC1CCC(=O)N1: CSC1CCC(O)=N1 | 11.1 | 10.8
- CSC1CCC(=O)N1: CSC1CC=C(O)N1 | 26.0 | 26.0
- Clc1nn[nH]n1: Clc1nnn[nH]1 | 2.3 | 2.2
- COC(=O)C(N)C#N: COC(O)C(=N)C#N | 20.3 | 20.5
- COC(=O)C(N)C#N: COC(O)=C(N)C#N | 14.0 | 14.3
- CC(=O)c1ccncc1C(C)(C)C: C=C(O)c1ccncc1C(C)(C)C | 11.9 | 12.2
- CSCC(=O)ON=Cc1ccncc1: CSC=C(O)ON=Cc1ccncc1 | 18.9 | 19.1
- COc1cc(N)n[nH]1: COc1cc(N)[nH]n1 | -0.3 | -0.5
- COc1cc(N)n[nH]1: COc1cc(=N)[nH][nH]1 | 17.2 | 17.9
- COc1cc(N)n[nH]1: COC1=NN=C(N)C1 | 7.5 | 7.8
- COc1cc(N)n[nH]1: COC1=NNC(=N)C1 | 8.7 | 9.1